# Tautomeric equilibria, calculated (gas phase, 298.15 K, ±0.03 eV)

tautomer A	tautomer B	ΔH (A to B) (eV)	ΔG (A to B) (eV)	B at equilibrium (%)
Nc1ccc(C2N=C(O)C2C(F)(F)F)cc1	Nc1ccc(C2NC(=O)C2C(F)(F)F)cc1	-0.674	-0.679	>99
Nc1ccc(C2NC(O)=C2C(F)(F)F)cc1	Nc1ccc(C2NC(=O)C2C(F)(F)F)cc1	-1.222	-1.223	>99
C=C(O)Nc1ccccc1Cl	CC(=O)Nc1ccccc1Cl	-1.066	-1.092	>99
CC(O)=Nc1ccccc1Cl	CC(=O)Nc1ccccc1Cl	-0.467	-0.490	>99